## Geometry and vibrations, computed (gas phase, Å, at the energy minimum)

### C=CCCC(=O)SCCCl, C7H11ClOS

21
C=CCCC(=O)SCCCl C7H11ClOS
C -0.662 -0.407 2.299
C -1.660 -1.087 1.737
C -2.361 -0.742 0.457
C -1.828 0.491 -0.257
C -0.459 0.255 -0.856
O -0.114 -0.790 -1.347
S 0.592 1.690 -0.810
C 2.050 0.998 -1.617
C 2.842 0.145 -0.651
Cl 4.300 -0.491 -1.466
H -0.249 0.491 1.860
H -0.223 -0.741 3.228
H -2.021 -1.982 2.232
H -2.294 -1.594 -0.223
H -3.424 -0.600 0.664
H -2.483 0.741 -1.095
H -1.802 1.361 0.400
H 2.639 1.843 -1.968
H 1.720 0.409 -2.469
H 2.260 -0.709 -0.322
H 3.179 0.720 0.205

Harmonic vibrations (cm^-1): 33, 46, 63, 109, 114, 129, 206, 229, 250, 280, 311, 369, 493, 534, 555, 560, 730, 740, 750, 780, 848, 920, 937, 982, 1002, 1013, 1030, 1050, 1073, 1120, 1158, 1213, 1246, 1255, 1310, 1332, 1334, 1375, 1402, 1457, 1459, 1474, 1478, 1491, 1697, 1752, 3040, 3049, 3078, 3083, 3099, 3103, 3144, 3147, 3156, 3174, 3238
Zero-point energy: 105.8 kcal/mol
Entropy at 298.15 K (vibrations below 60 cm^-1 counted as 60): 459.6 J/(mol K)
Rotational constants (GHz): 1.659, 0.451, 0.412

### c1ccc(CS[C@@H]2NCC[C@H]3C[C@H]32)cc1, C13H17NS

32
c1ccc(CS[C@@H]2NCC[C@H]3C[C@H]32)cc1 C13H17NS
C 1.508 2.124 -2.842
C 2.259 1.011 -2.465
C 1.631 -0.199 -2.203
C 0.244 -0.319 -2.318
C -0.445 -1.612 -1.991
S -0.250 -2.146 -0.266
C -1.032 -0.700 0.602
N -0.201 0.464 0.769
C 0.967 0.208 1.605
C 0.530 0.046 3.054
C -0.705 -0.831 3.181
C -2.060 -0.227 2.936
C -1.494 -1.204 1.947
C -0.497 0.795 -2.705
C 0.130 2.013 -2.963
H 1.997 3.067 -3.038
H 3.333 1.091 -2.370
H 2.211 -1.055 -1.881
H -1.508 -1.544 -2.224
H -0.029 -2.432 -2.577
H -1.888 -0.429 -0.019
H 0.073 0.831 -0.130
H 1.496 -0.694 1.273
H 1.649 1.051 1.505
H 0.326 1.028 3.485
H 1.348 -0.394 3.625
H -0.662 -1.592 3.948
H -2.071 0.811 2.638
H -2.891 -0.554 3.544
H -1.935 -2.191 1.928
H -1.573 0.713 -2.795
H -0.461 2.870 -3.254

Harmonic vibrations (cm^-1): 21, 40, 49, 93, 124, 147, 202, 239, 290, 314, 340, 391, 410, 422, 460, 481, 536, 571, 627, 671, 709, 717, 737, 772, 784, 794, 811, 824, 847, 861, 885, 900, 925, 936, 979, 989, 1007, 1017, 1018, 1049, 1061, 1076, 1096, 1102, 1116, 1135, 1144, 1168, 1177, 1182, 1198, 1228, 1233, 1253, 1256, 1268, 1270, 1333, 1343, 1360, 1364, 1391, 1402, 1425, 1468, 1485, 1488, 1493, 1505, 1512, 1531, 1631, 1651, 2982, 3043, 3045, 3050, 3086, 3096, 3102, 3139, 3166, 3171, 3177, 3182, 3188, 3197, 3208, 3235, 3562
Zero-point energy: 172.9 kcal/mol
Entropy at 298.15 K (vibrations below 60 cm^-1 counted as 60): 483.3 J/(mol K)
Rotational constants (GHz): 1.006, 0.361, 0.324

### COC[C@@H]1O[C@H]1C(=O)O, C5H8O4

17
COC[C@@H]1O[C@H]1C(=O)O C5H8O4
C 0.271 1.164 2.358
O 1.375 1.070 1.476
C 1.293 -0.040 0.620
C 0.220 0.107 -0.419
O -1.091 -0.380 -0.076
C -0.345 -1.074 -1.080
C -0.873 -0.944 -2.479
O -0.409 -1.549 -3.402
O -1.885 -0.075 -2.605
H 0.464 2.010 3.010
H 0.175 0.255 2.958
H -0.665 1.327 1.821
H 2.257 -0.112 0.117
H 1.116 -0.964 1.183
H 0.208 1.049 -0.957
H 0.013 -2.060 -0.813
H -2.124 0.216 -1.711

Harmonic vibrations (cm^-1): 59, 85, 101, 157, 168, 227, 300, 372, 393, 506, 513, 659, 700, 747, 795, 912, 931, 961, 1016, 1066, 1139, 1142, 1185, 1188, 1220, 1233, 1255, 1309, 1338, 1390, 1404, 1476, 1486, 1494, 1505, 1516, 1854, 3003, 3014, 3081, 3101, 3145, 3152, 3183, 3690
Zero-point energy: 84.6 kcal/mol
Entropy at 298.15 K (vibrations below 60 cm^-1 counted as 60): 398.6 J/(mol K)
Rotational constants (GHz): 4.554, 0.787, 0.725

### CN(C)[C@@H]1C[C@@H]1/C=C/c1ccc(F)cc1, C13H16FN

31
CN(C)[C@@H]1C[C@@H]1/C=C/c1ccc(F)cc1 C13H16FN
C 0.043 -2.161 1.997
N 0.779 -2.487 0.787
C 1.651 -3.629 1.002
C -0.124 -2.740 -0.294
C 0.369 -2.513 -1.684
C -0.648 -1.561 -1.082
C -0.234 -0.197 -0.724
C -1.027 0.874 -0.859
C -0.681 2.258 -0.520
C -1.569 3.282 -0.861
C -1.291 4.614 -0.576
C -0.104 4.913 0.063
F 0.180 6.197 0.346
C 0.802 3.932 0.427
C 0.507 2.609 0.135
H 0.743 -1.943 2.802
H -0.574 -1.281 1.821
H -0.610 -2.986 2.321
H 2.356 -3.402 1.801
H 2.209 -3.838 0.092
H 1.091 -4.534 1.283
H -0.828 -3.561 -0.147
H 1.377 -2.134 -1.777
H 0.041 -3.175 -2.470
H -1.662 -1.656 -1.445
H 0.770 -0.099 -0.328
H -2.023 0.731 -1.267
H -2.494 3.031 -1.363
H -1.974 5.406 -0.842
H 1.715 4.209 0.933
H 1.209 1.842 0.428

Harmonic vibrations (cm^-1): 13, 40, 59, 72, 122, 161, 182, 234, 246, 256, 283, 293, 343, 370, 398, 414, 424, 453, 493, 531, 545, 610, 647, 724, 765, 785, 824, 833, 847, 861, 874, 894, 941, 955, 974, 992, 1027, 1032, 1036, 1055, 1068, 1112, 1125, 1129, 1137, 1178, 1179, 1202, 1218, 1238, 1260, 1266, 1285, 1318, 1322, 1324, 1341, 1398, 1417, 1440, 1449, 1468, 1492, 1495, 1504, 1506, 1521, 1552, 1636, 1656, 1703, 2946, 2950, 3042, 3077, 3079, 3125, 3128, 3137, 3144, 3163, 3173, 3181, 3194, 3215, 3216, 3240
Zero-point energy: 163.8 kcal/mol
Entropy at 298.15 K (vibrations below 60 cm^-1 counted as 60): 502.8 J/(mol K)
Rotational constants (GHz): 1.518, 0.218, 0.202

### C=C(S)CO/C=C\c1ccc(OC)cc1, C12H14O2S

29
C=C(S)CO/C=C\c1ccc(OC)cc1 C12H14O2S
C -4.409 1.230 2.481
C -3.293 1.471 1.789
S -1.860 2.133 2.571
C -3.229 1.289 0.299
O -2.083 0.553 -0.112
C -2.100 -0.757 0.270
C -1.029 -1.557 0.201
C 0.332 -1.245 -0.230
C 1.308 -2.249 -0.123
C 2.617 -2.034 -0.506
C 2.998 -0.792 -1.017
O 4.306 -0.671 -1.370
C 4.714 0.578 -1.890
C 2.051 0.220 -1.137
C 0.733 -0.011 -0.747
H -5.299 0.888 1.972
H -4.463 1.387 3.549
H -0.985 1.602 1.708
H -4.138 0.792 -0.047
H -3.136 2.254 -0.195
H -3.053 -1.125 0.631
H -1.206 -2.576 0.517
H 1.026 -3.216 0.274
H 3.363 -2.811 -0.420
H 4.566 1.377 -1.160
H 5.772 0.480 -2.109
H 4.173 0.821 -2.806
H 2.317 1.187 -1.534
H 0.010 0.782 -0.860

Harmonic vibrations (cm^-1): 5, 30, 50, 66, 92, 104, 146, 210, 225, 250, 254, 304, 309, 327, 366, 390, 424, 434, 482, 524, 556, 582, 642, 657, 697, 720, 728, 760, 795, 826, 839, 850, 905, 926, 946, 954, 960, 978, 992, 1031, 1064, 1083, 1125, 1136, 1183, 1200, 1213, 1222, 1236, 1270, 1290, 1311, 1339, 1353, 1385, 1436, 1445, 1458, 1480, 1495, 1506, 1518, 1554, 1619, 1660, 1666, 1707, 2692, 3020, 3034, 3088, 3116, 3150, 3156, 3164, 3175, 3188, 3205, 3213, 3232, 3245
Zero-point energy: 145.8 kcal/mol
Entropy at 298.15 K (vibrations below 60 cm^-1 counted as 60): 520.4 J/(mol K)
Rotational constants (GHz): 1.167, 0.217, 0.200

### CON1CCN(C(C)(C)C)CC1, C9H20N2O

32
CON1CCN(C(C)(C)C)CC1 C9H20N2O
C -2.754 2.949 -2.030
O -2.722 2.160 -0.857
N -1.489 1.426 -0.856
C -0.782 1.804 0.358
C 0.494 0.988 0.453
N 0.179 -0.436 0.515
C 1.348 -1.307 0.790
C 2.420 -1.251 -0.303
C 1.969 -0.894 2.124
C 0.863 -2.749 0.943
C -0.571 -0.801 -0.682
C -1.845 0.018 -0.775
H -2.718 2.323 -2.924
H -3.695 3.494 -2.001
H -1.921 3.652 -2.053
H -0.545 2.866 0.299
H -1.408 1.626 1.240
H 1.129 1.235 -0.411
H 1.018 1.287 1.356
H 2.027 -1.572 -1.267
H 2.825 -0.245 -0.415
H 3.247 -1.914 -0.045
H 1.203 -0.849 2.898
H 2.469 0.071 2.070
H 2.718 -1.629 2.418
H 0.540 -3.181 -0.002
H 1.677 -3.367 1.319
H 0.035 -2.794 1.650
H 0.012 -0.641 -1.601
H -0.848 -1.850 -0.634
H -2.478 -0.171 0.100
H -2.397 -0.248 -1.676

Harmonic vibrations (cm^-1): 12, 18, 66, 178, 179, 208, 238, 260, 262, 267, 286, 334, 337, 361, 386, 409, 464, 471, 498, 513, 515, 595, 744, 823, 835, 871, 927, 942, 956, 966, 968, 1001, 1044, 1049, 1068, 1093, 1096, 1122, 1157, 1168, 1184, 1218, 1221, 1222, 1249, 1267, 1295, 1310, 1318, 1339, 1362, 1380, 1395, 1402, 1404, 1420, 1429, 1465, 1484, 1487, 1491, 1491, 1496, 1502, 1503, 1512, 1512, 1517, 1519, 1533, 2953, 2955, 2999, 3001, 3020, 3036, 3039, 3044, 3088, 3094, 3095, 3109, 3111, 3117, 3117, 3118, 3124, 3131, 3132, 3133
Zero-point energy: 183.0 kcal/mol
Entropy at 298.15 K (vibrations below 60 cm^-1 counted as 60): 470.2 J/(mol K)
Rotational constants (GHz): 2.263, 0.469, 0.442